Bond dissociation enthalpies of Cc1ccc(C2CCC2P(C)C)cc1 (computed, gas phase, 298.15 K, ±2 kJ/mol):

bond,radicals formed,bond dissociation enthalpy (kJ/mol)
C-C,[CH3] + CP(C)C1CCC1c1cc[c]cc1,433
C-C,Cc1cc[c]cc1 + CP(C)C1[CH]CC1,435
C-P,Cc1ccc(C2[CH]CC2)cc1 + C[P]C,313
C-P,C[P]C1CCC1c1ccc(C)cc1 + [CH3],310
C-H,[CH2]c1ccc(C2CCC2P(C)C)cc1 + [H],373
C-H,Cc1[c]cc(C2CCC2P(C)C)cc1 + [H],470
C-H,Cc1c[c]c(C2CCC2P(C)C)cc1 + [H],468
C-H,Cc1ccc([C]2CCC2P(C)C)cc1 + [H],359
C-H,Cc1ccc(C2[CH]CC2P(C)C)cc1 + [H],420
C-H,Cc1ccc(C2C[CH]C2P(C)C)cc1 + [H],417
C-H,Cc1ccc(C2CC[C]2P(C)C)cc1 + [H],396
C-H,[CH2]P(C)C1CCC1c1ccc(C)cc1 + [H],409